Enthalpies of homolysis, computed (gas phase, 298.15 K, machine-learned potential, ±2 kJ/mol)

NS(=O)(=O)CCl:

bond	radicals formed	enthalpy of homolysis (kJ/mol)
C-S	N[S](=O)=O + [CH2]Cl	286
N-S	amino radical ([NH2]) + O=[S](=O)CCl	332
C-Cl	[CH2]S(N)(=O)=O + chlorine atom ([Cl])	342
C-H	NS(=O)(=O)[CH]Cl + hydrogen atom ([H])	410
N-H	[NH]S(=O)(=O)CCl + hydrogen atom ([H])	450

NCc1cc(Cl)cc(C(F)(F)F)c1:

bond	radicals formed	enthalpy of homolysis (kJ/mol)
C-N	amino radical ([NH2]) + [CH2]c1cc(Cl)cc(C(F)(F)F)c1	309
C-H	N[CH]c1cc(Cl)cc(C(F)(F)F)c1 + hydrogen atom ([H])	333
C-Cl	NCc1c[c]cc(C(F)(F)F)c1 + chlorine atom ([Cl])	404
C-C	[CH2]N + FC(F)(F)c1c[c]cc(Cl)c1	404
N-H	[NH]Cc1cc(Cl)cc(C(F)(F)F)c1 + hydrogen atom ([H])	419
C-C	NCc1c[c]cc(Cl)c1 + F[C](F)F	460
C-H	NCc1[c]c(C(F)(F)F)cc(Cl)c1 + hydrogen atom ([H])	480
C-H	NCc1[c]c(Cl)cc(C(F)(F)F)c1 + hydrogen atom ([H])	480
C-H	NCc1cc(Cl)[c]c(C(F)(F)F)c1 + hydrogen atom ([H])	486
C-F	NCc1cc(Cl)cc([C](F)F)c1 + fluorine atom ([F])	498

CC(=O)NCOC(=O)C(N)c1ccccc1:

bond	radicals formed	enthalpy of homolysis (kJ/mol)
C-N	CC(=O)NCOC(=O)[CH]c1ccccc1 + amino radical ([NH2])	295
C-H	CC(=O)NCOC(=O)[C](N)c1ccccc1 + hydrogen atom ([H])	309
C-C	CC(=O)NCO[C]=O + N[CH]c1ccccc1	313
C-C	CC(=O)NCOC(=O)[CH]N + phenyl radical ([c]1ccccc1)	344
C-O	[CH2]NC(C)=O + NC(C([O])=O)c1ccccc1	366
C-C	methyl radical ([CH3]) + NC(C(=O)OCN[C]=O)c1ccccc1	377
C-H	[CH2]C(=O)NCOC(=O)C(N)c1ccccc1 + hydrogen atom ([H])	410
C-N	acetyl radical (C[C]=O) + [NH]COC(=O)C(N)c1ccccc1	415
C-H	CC(=O)N[CH]OC(=O)C(N)c1ccccc1 + hydrogen atom ([H])	415
C-N	CC([NH])=O + [CH2]OC(=O)C(N)c1ccccc1	417
C-O	CC(=O)NC[O] + NC([C]=O)c1ccccc1	425
N-H	CC(=O)NCOC(=O)C([NH])c1ccccc1 + hydrogen atom ([H])	425
N-H	CC(=O)[N]COC(=O)C(N)c1ccccc1 + hydrogen atom ([H])	464
C-H	CC(=O)NCOC(=O)C(N)c1cc[c]cc1 + hydrogen atom ([H])	472
C-H	CC(=O)NCOC(=O)C(N)c1c[c]ccc1 + hydrogen atom ([H])	472
C-H	CC(=O)NCOC(=O)C(N)c1[c]cccc1 + hydrogen atom ([H])	474